# Calculated enthalpies of homolysis (gas phase, 298.15 K, ±0.6 kcal/mol)

## COP(=O)(OC)OCC(=O)NCC(F)(F)F

bond  radicals formed                                         enthalpy of homolysis (kcal/mol)
C-F   COP(=O)(OC)OCC(=O)NC[C](F)F + fluorine atom ([F])       128.2
O-P   methoxy radical (C[O]) + CO[P](=O)OCC(=O)NCC(F)(F)F     114.5
O-P   CO[P](=O)OC + [O]CC(=O)NCC(F)(F)F                       114.0
N-H   COP(=O)(OC)OCC(=O)[N]CC(F)(F)F + hydrogen atom ([H])    113.4
C-N   COP(=O)(OC)OC[C]=O + [NH]CC(F)(F)F                      101.7
C-H   [CH2]OP(=O)(OC)OCC(=O)NCC(F)(F)F + hydrogen atom ([H])  100.6
C-N   COP(=O)(OC)OCC([NH])=O + [CH2]C(F)(F)F                  100.6
C-H   COP(=O)(OC)OCC(=O)N[CH]C(F)(F)F + hydrogen atom ([H])   96.2
C-H   COP(=O)(OC)O[CH]C(=O)NCC(F)(F)F + hydrogen atom ([H])   95.1
C-C   [CH2]NC(=O)COP(=O)(OC)OC + F[C](F)F                     93.3
C-O   methyl radical ([CH3]) + COP([O])(=O)OCC(=O)NCC(F)(F)F  93.1
C-C   [CH2]OP(=O)(OC)OC + O=[C]NCC(F)(F)F                     91.2
C-O   COP([O])(=O)OC + [CH2]C(=O)NCC(F)(F)F                   90.2

## COP(=O)(OC)OCC(=O)NCN

bond  radicals formed                                   enthalpy of homolysis (kcal/mol)
O-P   methoxy radical (C[O]) + CO[P](=O)OCC(=O)NCN      113.8
O-P   CO[P](=O)OC + NCNC(=O)C[O]                        112.8
N-H   COP(=O)(OC)OCC(=O)[N]CN + hydrogen atom ([H])     111.9
N-H   COP(=O)(OC)OCC(=O)NC[NH] + hydrogen atom ([H])    103.0
C-N   COP(=O)(OC)OC[C]=O + [NH]CN                       100.4
C-H   [CH2]OP(=O)(OC)OCC(=O)NCN + hydrogen atom ([H])   99.9
C-N   COP(=O)(OC)OCC([NH])=O + [CH2]N                   95.1
C-H   COP(=O)(OC)OCC(=O)N[CH]N + hydrogen atom ([H])    94.6
C-H   COP(=O)(OC)O[CH]C(=O)NCN + hydrogen atom ([H])    94.3
C-O   methyl radical ([CH3]) + COP([O])(=O)OCC(=O)NCN   92.1
C-O   COP([O])(=O)OC + [CH2]C(=O)NCN                    89.2
C-C   [CH2]OP(=O)(OC)OC + NCN[C]=O                      89.0
C-N   [CH2]NC(=O)COP(=O)(OC)OC + amino radical ([NH2])  82.6

## COP(=O)(OC)OCC(=O)NC[N+](=O)[O-]

bond  radicals formed                                             enthalpy of homolysis (kcal/mol)
O-P   CO[P](=O)OC + [O]CC(=O)NC[N+](=O)[O-]                       114.3
O-P   methoxy radical (C[O]) + CO[P](=O)OCC(=O)NC[N+](=O)[O-]     113.5
N-H   COP(=O)(OC)OCC(=O)[N]C[N+](=O)[O-] + hydrogen atom ([H])    113.2
C-H   [CH2]OP(=O)(OC)OCC(=O)NC[N+](=O)[O-] + hydrogen atom ([H])  100.3
C-N   COP(=O)(OC)OCC([NH])=O + [CH2][N+](=O)[O-]                  100.2
C-N   COP(=O)(OC)OC[C]=O + [NH]C[N+](=O)[O-]                      100.1
C-H   COP(=O)(OC)O[CH]C(=O)NC[N+](=O)[O-] + hydrogen atom ([H])   94.0
C-O   methyl radical ([CH3]) + COP([O])(=O)OCC(=O)NC[N+](=O)[O-]  93.0
C-C   [CH2]OP(=O)(OC)OC + O=[C]NC[N+](=O)[O-]                     92.4
C-O   COP([O])(=O)OC + [CH2]C(=O)NC[N+](=O)[O-]                   89.8
C-H   COP(=O)(OC)OCC(=O)N[CH][N+](=O)[O-] + hydrogen atom ([H])   89.1
C-N   [CH2]NC(=O)COP(=O)(OC)OC + O=[N+][O-]                       55.7